Interaction energies of C=C(O)CC=O and c1cc[nH]c1 (pyrrole), O···H, calculated (gas phase, molecules kept rigid in the shapes that they have in contact, zero with the same shapes far apart, machine-learned potential, ±0.1 kcal/mol):

distance (Å)	energy (kcal/mol)
1.65	-6.1
1.85	-9.4
2.05	-10.2
2.25	-9.8
2.45	-8.8
2.75	-7.1
3.05	-5.6
3.55	-3.5
4.05	-2.1
5.05	-0.8
6.05	-0.3
8.05	-0.1